Relaxed molecules: calculated positions (Å); atoms in no particular order

{"atoms": ["H", "C", "H", "C", "C", "H", "C", "H", "H", "O", "C", "C", "H", "C", "C", "H", "H", "C"],
 "positions": [[0.683, 1.669, 2.364], [0.372, -1.402, 1.739], [-1.618, 0.632, -0.653], [0.501, -0.21, 1.118], [-0.301, 1.428, -2.088], [0.412, -1.593, 2.801], [0.396, 1.204, 1.433], [-0.108, -3.452, 0.923], [-0.277, -2.317, -1.43], [0.417, 0.93, -2.917], [-0.188, 1.833, 0.396], [-0.548, 0.855, -0.718], [-0.418, 2.888, 0.349], [0.032, -2.402, 0.719], [-0.088, -1.815, -0.494], [-0.832, 2.375, -2.301], [1.262, -0.248, -0.878], [0.301, -0.376, -0.361]]}

Bonds of each atom but hydrogen, with their lengths:
C2: C4 1.350, H6 1.080, C14 1.468
C4: C2 1.350, C7 1.452, C18 1.502
C5: O10 1.204, C12 1.505, H16 1.106
C7: H1 1.080, C4 1.452, C11 1.346
O10: C5 1.204
C11: C7 1.346, C12 1.525, H13 1.081
C12: H3 1.095, C5 1.505, C11 1.525, C18 1.537
C14: C2 1.468, H8 1.079, C15 1.353
C15: H9 1.079, C14 1.353, C18 1.497
C18: C4 1.502, C12 1.537, C15 1.497, H17 1.099

Double bonds: C2=C4, C5=O10, C7=C11, C14=C15

SMILES: O=C[C@@H]1C=CC2=CC=C[C@H]21

Atoms in the order of the SMILES: O10, C5, C12, C11, C7, C4, C2, C14, C15, C18

---

{"atoms": ["H", "H", "H", "H", "C", "H", "H", "C", "H", "C", "O", "O", "C", "C", "C", "H", "O", "C", "H", "C", "N", "H", "H", "O", "H", "C", "H", "C", "C", "H", "H", "C", "C"],
 "positions": [[-0.078, -1.03, -2.476], [0.192, 0.777, -4.606], [3.005, -0.577, -2.245], [2.365, -0.716, 0.024], [0.636, 0.131, -3.852], [-0.699, -2.133, 3.44], [1.932, 3.067, 3.099], [2.198, 0.065, -1.91], [1.025, 1.761, -2.52], [0.941, 3.172, 2.687], [-2.716, -3.399, 3.477], [-4.017, -3.174, 1.761], [-0.264, -0.197, 0.675], [-2.05, -1.973, 1.792], [-0.885, -1.673, 2.483], [1.188, -0.66, -4.369], [1.377, 1.556, 1.033], [0.545, 2.448, 1.645], [0.261, 3.886, 3.121], [1.579, 0.934, -2.961], [-3.001, -2.92, 2.389], [0.223, 1.383, -0.672], [2.367, 1.361, -3.585], [-0.445, -0.415, -3.117], [0.917, -0.512, 2.438], [1.835, -0.03, -0.627], [-1.662, -0.057, -0.95], [-2.352, -1.407, 0.565], [0.741, 0.744, 0.045], [-3.275, -1.662, 0.071], [-0.448, 2.534, 1.218], [-1.448, -0.509, 0.01], [0.01, -0.779, 1.914]]}

Bonds of each atom but hydrogen, with their lengths:
C5: H2 1.088, H16 1.094, C20 1.526, O24 1.417
C8: H3 1.084, C20 1.498, C26 1.337
C10: H7 1.078, C18 1.329, H19 1.077
O11: N21 1.222
O12: N21 1.221
C13: C29 1.514, C32 1.393, C33 1.396
C14: C15 1.387, N21 1.469, C28 1.385
C15: H6 1.078, C14 1.387, C33 1.387
O17: C18 1.365, C29 1.428
C18: C10 1.329, O17 1.365, H31 1.084
C20: C5 1.526, C8 1.498, H9 1.089, H23 1.092
N21: O11 1.222, O12 1.221, C14 1.469
O24: H1 0.961, C5 1.417
C26: H4 1.084, C8 1.337, C29 1.499
C28: C14 1.385, H30 1.077, C32 1.390
C29: C13 1.514, O17 1.428, H22 1.091, C26 1.499
C32: C13 1.393, H27 1.082, C28 1.390
C33: C13 1.396, C15 1.387, H25 1.081

Double bonds: C8=C26, C10=C18, O11=N21
Aromatic bonds: C13:C32, C13:C33, C14:C15, C14:C28, C15:C33, C28:C32

C29 [C@@H]: H22, C26, C13 clockwise seen from O17
C26=C8 Z: C29 and C20 on the same side

SMILES: C=CO[C@@H](/C=C\CCO)c1ccc([N+](=O)[O-])cc1

Atoms in the order of the SMILES: C10, C18, O17, C29, C26, C8, C20, C5, O24, C13, C33, C15, C14, N21, O11, O12, C28, C32

---

{"atoms": ["C", "C", "N", "C", "C", "H", "H", "H", "C", "C", "H", "H", "H", "C", "C", "O", "C", "C", "H", "C", "H", "H", "C", "H", "C", "H", "H", "H"],
 "positions": [[2.56, -0.199, -2.241], [-0.819, -0.394, 0.383], [-4.098, -0.564, 3.034], [0.343, -0.33, -0.526], [-1.647, 0.714, 0.583], [-1.449, 1.631, 0.043], [4.373, 1.503, -0.273], [-4.824, 0.109, 2.855], [3.048, 2.161, -1.53], [2.213, 0.911, -1.469], [-4.479, -1.483, 3.181], [0.867, 1.687, -0.001], [2.585, 2.943, -0.923], [1.806, -1.36, -2.158], [-2.217, -1.631, 1.936], [4.394, 1.939, -1.127], [-2.737, 0.657, 1.437], [1.115, 0.834, -0.619], [3.422, -0.146, -2.893], [0.704, -1.426, -1.311], [3.114, 2.526, -2.554], [-2.425, -2.548, 2.473], [-3.038, -0.52, 2.126], [0.108, -2.327, -1.274], [-1.129, -1.565, 1.078], [2.067, -2.218, -2.764], [-3.365, 1.529, 1.569], [-0.496, -2.435, 0.964]]}

Bonds of each atom but hydrogen, with their lengths:
C1: C10 1.396, C14 1.387, H19 1.082
C2: C4 1.477, C5 1.398, C25 1.397
N3: H8 1.006, H11 1.006, C23 1.396
C4: C2 1.477, C18 1.400, C20 1.396
C5: C2 1.398, H6 1.082, C17 1.386
C9: C10 1.504, H13 1.093, O16 1.422, H21 1.089
C10: C1 1.396, C9 1.504, C18 1.391
C14: C1 1.387, C20 1.391, H26 1.082
C15: H22 1.083, C23 1.394, C25 1.387
O16: H7 0.959, C9 1.422
C17: C5 1.386, C23 1.397, H27 1.083
C18: C4 1.400, C10 1.391, H12 1.082
C20: C4 1.396, C14 1.391, H24 1.081
C23: N3 1.396, C15 1.394, C17 1.397
C25: C2 1.397, C15 1.387, H28 1.082

Aromatic bonds: C1:C10, C1:C14, C2:C5, C2:C25, C4:C18, C4:C20, C5:C17, C10:C18, C14:C20, C15:C23, C15:C25, C17:C23

SMILES: Nc1ccc(-c2cccc(CO)c2)cc1

Atoms in the order of the SMILES: N3, C23, C17, C5, C2, C4, C20, C14, C1, C10, C9, O16, C18, C25, C15